**Computed geometry (gas phase, Å, at the energy minimum)**

17
C4H10N2O
O 0.499 -1.632 0.830
H -1.435 0.644 -1.616
N 1.753 0.546 -0.901
C -1.446 -0.530 0.232
H 1.814 0.665 -1.904
H 0.556 -2.195 1.604
H 1.916 -0.435 -0.707
C -0.753 0.055 -1.005
H -0.302 1.441 1.552
H 1.273 0.626 1.573
C 0.304 0.666 1.084
N -0.421 -0.594 1.281
C 0.417 0.901 -0.433
H -0.345 -0.742 -1.624
H -2.220 0.142 0.605
H 0.270 1.958 -0.656
H -1.879 -1.514 0.083
SMILES: N[C@H]1CCN(O)C1

20
C6H7ClN4O2
H -2.983 -2.608 1.720
H 1.659 1.940 2.252
H -0.171 -2.234 -2.872
C -0.679 -0.554 0.464
H 1.001 -1.115 -3.454
C 0.983 0.427 -1.350
N -0.625 -1.198 -0.696
Cl 2.071 1.054 -2.522
C 1.379 2.657 1.486
H -2.192 -2.532 0.159
O 1.561 2.092 0.180
N 0.248 -1.324 -2.826
C 0.837 1.014 -0.095
O -1.725 -0.617 2.616
N 0.005 0.527 0.817
H 2.031 3.522 1.506
N -2.329 -2.184 1.090
C 0.213 -0.703 -1.622
H 0.342 2.946 1.633
C -1.627 -1.110 1.513
SMILES: COc1nc(C(N)=O)nc(N)c1Cl